## Enthalpies of isomers, computed (isolated molecules, 298.15 K)

### C6H9NO3S (±0.2 kcal/mol)

isomer,relative enthalpy (kcal/mol)
CC(=O)N[C@@H]1C[C@H](S)OC1=O,0.2
CC(=O)N[C@@H]1C[C@@H](S)OC1=O,0.0

### C11H19NO (±0.2 kcal/mol)

isomer,relative enthalpy (kcal/mol)
C1CN[C@@H]2[C@@H](C1)C[C@H]1CCOC[C@@H]12,4.7
C1CN[C@@H]2[C@H](C1)C[C@@H]1CCOC[C@H]12,1.4
C1CN[C@@H]2[C@@H](C1)C[C@@H]1CCOC[C@@H]12,1.0
C1CN[C@@H]2[C@H](C1)C[C@@H]1CCOC[C@@H]12,0.0

### C7H7F5O2 (±0.2 kcal/mol)

isomer,relative enthalpy (kcal/mol)
C=CO[C@@H](/C=C\C(F)F)OC(F)(F)F,2.1
C=CO[C@@H](/C=C/C(F)F)OC(F)(F)F,0.0

### C9H14O (±0.2 kcal/mol)

isomer,relative enthalpy (kcal/mol)
C=C(C)/C=C\[C@@H](C=O)CC,3.7
C=C(C)/C=C/[C@@H](C=O)CC,0.0

### C6H13N3O4 (±0.2 kcal/mol)

isomer,relative enthalpy (kcal/mol)
NN[C@@H]1N[C@@](O)(C(=O)O)CCCO1,3.6
NN[C@@H]1N[C@](O)(C(=O)O)CCCO1,0.0

### C12H13N9O3 (±0.3 kcal/mol)

isomer,relative enthalpy (kcal/mol)
N[C@@H](c1cccc([C@@H](C=O)Nc2nnno2)c1)[C@H](O)n1cnnn1,3.2
N[C@@H](c1cccc([C@@H](C=O)Nc2nnno2)c1)[C@@H](O)n1cnnn1,0.9
N[C@@H](c1cccc([C@H](C=O)Nc2nnno2)c1)[C@@H](O)n1cnnn1,0.7
N[C@@H](c1cccc([C@H](C=O)Nc2nnno2)c1)[C@H](O)n1cnnn1,0.0

### C11H16ClNOS (±0.2 kcal/mol)

isomer,relative enthalpy (kcal/mol)
C=CCc1cc([C@@H](O)CN)sc1[C@H](C)Cl,0.3
C=CCc1cc([C@@H](O)CN)sc1[C@@H](C)Cl,0.0

### C7H8N2O2S2 (±0.6 kcal/mol)

isomer,relative enthalpy (kcal/mol)
CC(=O)ONC(=S)Nc1cccs1,42.6
O=C(Nc1cncs1)[C@@H]1COSC1,28.3
O=C(O)CNC(=S)Nc1cccs1,0.0